# Reaction enthalpies from bond strengths (computed, isolated molecules, 298.15 K, bond dissociation enthalpies in kJ/mol, ±2 kJ/mol)

CC#CCC(O)OC + BrBr -> COC(O)CC#CCBr + Br: ΔH -30.4 kJ/mol
  broken: C-H in CC#CCC(O)OC 381.1, Br-Br in BrBr 192.5
  formed: C-Br in COC(O)CC#CCBr 239.3, H-Br in Br 364.7

CCC(C)(O)OC + ClCl -> CCl + CCC(O)(Cl)OC: ΔH -95.7 kJ/mol
  broken: C-C in CCC(C)(O)OC 369.7, Cl-Cl in ClCl 242.0
  formed: C-Cl in CCl 349.7, C-Cl in CCC(O)(Cl)OC 357.7

CCC(O)(CP(C)C)OC + ClCl -> CCC(O)(Cl)OC + CP(C)CCl: ΔH -97.5 kJ/mol
  broken: C-C in CCC(O)(CP(C)C)OC 351.3, Cl-Cl in ClCl 242.0
  formed: C-Cl in CCC(O)(Cl)OC 357.7, C-Cl in CP(C)CCl 333.1

CCC(O)(C[SiH3])OC + ClCl -> CCC(O)(Cl)OC + [SiH3]CCl: ΔH -91.1 kJ/mol
  broken: C-C in CCC(O)(C[SiH3])OC 359.4, Cl-Cl in ClCl 242.0
  formed: C-Cl in CCC(O)(Cl)OC 357.7, C-Cl in [SiH3]CCl 334.8

CCCC(O)(Br)OC + [H][H] -> CCC + COC(O)Br: ΔH -18.3 kJ/mol
  broken: C-C in CCCC(O)(Br)OC 366.5, H-H in [H][H] 435.4
  formed: C-H in CCC 424.1, C-H in COC(O)Br 396.1

COC(=O)C(C)(O)OC + O -> COC(=O)C(C)(O)O + CO: ΔH 18.6 kJ/mol
  broken: C-O in COC(=O)C(C)(O)OC 313.2, O-H in O 496.4
  formed: C-O in COC(=O)C(C)(O)O 352.9, O-H in CO 438.1